Enthalpies of homolysis of CN(C)Cc1cc(C=O)c(NC(=O)CO)c(Cl)n1, calculated (gas phase, 298.15 K, from a machine-learned potential, ±0.7 kcal/mol):

bond	radicals formed	enthalpy of homolysis (kcal/mol)
C-H	CN(C)Cc1[c]c(C=O)c(NC(=O)CO)c(Cl)n1 + [H] (hydrogen atom)	115.0
C-N	CN(C)Cc1cc(C=O)[c]c(Cl)n1 + [NH]C(=O)CO	112.4
O-H	CN(C)Cc1cc(C=O)c(NC(=O)C[O])c(Cl)n1 + [H] (hydrogen atom)	105.5
N-H	CN(C)Cc1cc(C=O)c([N]C(=O)CO)c(Cl)n1 + [H] (hydrogen atom)	100.2
C-C	CN(C)Cc1c[c]c(NC(=O)CO)c(Cl)n1 + [CH]=O (formyl radical)	93.9
C-C	[CH2]N(C)C + O=Cc1c[c]nc(Cl)c1NC(=O)CO	93.7
C-H	[CH2]N(C)Cc1cc(C=O)c(NC(=O)CO)c(Cl)n1 + [H] (hydrogen atom)	93.3
C-H	CN(C)Cc1cc([C]=O)c(NC(=O)CO)c(Cl)n1 + [H] (hydrogen atom)	92.5
C-O	[CH2]C(=O)Nc1c(C=O)cc(CN(C)C)nc1Cl + [OH] (hydroxyl radical)	90.4
C-Cl	CN(C)Cc1cc(C=O)c(NC(=O)CO)[c]n1 + [Cl] (chlorine atom)	87.9
C-C	CN(C)Cc1cc(C=O)c(N[C]=O)c(Cl)n1 + [CH2]O	86.1
C-H	CN(C)Cc1cc(C=O)c(NC(=O)[CH]O)c(Cl)n1 + [H] (hydrogen atom)	84.1
C-H	CN(C)[CH]c1cc(C=O)c(NC(=O)CO)c(Cl)n1 + [H] (hydrogen atom)	82.7
C-N	CN(C)Cc1cc(C=O)c([NH])c(Cl)n1 + O=[C]CO	82.3
C-N	[CH3] (methyl radical) + C[N]Cc1cc(C=O)c(NC(=O)CO)c(Cl)n1	78.4
C-N	C[N]C + [CH2]c1cc(C=O)c(NC(=O)CO)c(Cl)n1	68.9